## Calculated geometry (gas phase, Å, at the energy minimum)

20
C8H7NO3S
H 2.635 -1.351 0.127
H -1.533 1.715 1.752
O 2.297 -3.532 -0.771
C -1.133 2.636 -0.104
S 0.166 3.641 -0.795
O -2.245 2.581 -0.557
H 1.874 0.873 0.950
C -0.206 0.461 0.618
N 1.095 -3.311 -0.776
H -2.186 -0.231 0.161
C 1.151 0.148 0.602
H -1.413 -2.458 -0.652
C -0.714 -1.717 -0.298
O 0.241 -4.101 -1.151
H 0.127 2.329 1.616
C -0.675 1.815 1.089
C -1.134 -0.477 0.161
C 1.589 -1.089 0.145
H -0.578 4.068 -1.821
C 0.643 -1.999 -0.296

Structure: O=C(S)Cc1ccc([N+](=O)[O-])cc1